Conformers (calculated, gas phase, atoms numbered as in the SMILES, hydrogens last, from a machine-learned potential, ±0.1 kcal/mol)

**CC(C)(C)C/N=C/CC(F)(F)F**

| conformer | shape | energy above the lowest (kcal/mol) |
| --- | --- | --- |
| 1 | C1-C2-C5-N6 179°; C2-C5-N6-C7 121°; N6-C7-C8-C9 121°; C7-C8-C9-F10 60° | 0.00 |
| 2 | C1-C2-C5-N6 179°; C2-C5-N6-C7 118°; N6-C7-C8-C9 118°; C7-C8-C9-F10 58° | 0.02 |
| 3 | C1-C2-C5-N6 61°; C2-C5-N6-C7 125°; N6-C7-C8-C9 127°; C7-C8-C9-F10 -180° | 0.05 |
| 4 | C1-C2-C5-N6 -62°; C2-C5-N6-C7 -124°; N6-C7-C8-C9 125°; C7-C8-C9-F10 58° | 0.28 |

**CC(C)(C)C/N=C\CC(F)(F)F**

| conformer | shape | energy above the lowest (kcal/mol) |
| --- | --- | --- |
| 1 | C1-C2-C5-N6 -61°; C2-C5-N6-C7 -150°; N6-C7-C8-C9 -179°; C7-C8-C9-F10 60° | 0.00 |
| 2 | C1-C2-C5-N6 61°; C2-C5-N6-C7 157°; N6-C7-C8-C9 -105°; C7-C8-C9-F10 62° | 0.23 |
| 3 | C1-C2-C5-N6 61°; C2-C5-N6-C7 176°; N6-C7-C8-C9 -112°; C7-C8-C9-F10 -58° | 0.25 |
| 4 | C1-C2-C5-N6 65°; C2-C5-N6-C7 -112°; N6-C7-C8-C9 144°; C7-C8-C9-F10 -179° | 0.41 |

**CN[C@H]([C@@H](CSc1ccccc1)c1cnc2c(c1)OCO2)N(C)C**

| conformer | shape | energy above the lowest (kcal/mol) |
| --- | --- | --- |
| 1 | C1-N2-C3-C4 -124°; N2-C3-C4-C5 -62°; C3-C4-C5-S6 -178°; C4-C5-S6-C7 59°; C5-S6-C7-C8 -110° | 0.00 |
| 2 | C1-N2-C3-C4 -123°; N2-C3-C4-C5 -61°; C3-C4-C5-S6 -149°; C4-C5-S6-C7 -62°; C5-S6-C7-C8 128° | 1.02 |
| 3 | C1-N2-C3-C4 68°; N2-C3-C4-C5 -74°; C3-C4-C5-S6 -158°; C4-C5-S6-C7 -79°; C5-S6-C7-C8 -72° | 1.46 |
| 4 | C1-N2-C3-C4 -143°; N2-C3-C4-C5 65°; C3-C4-C5-S6 -167°; C4-C5-S6-C7 64°; C5-S6-C7-C8 -158° | 1.47 |
| 5 | C1-N2-C3-C4 -124°; N2-C3-C4-C5 63°; C3-C4-C5-S6 -93°; C4-C5-S6-C7 -59°; C5-S6-C7-C8 -45° | 1.83 |

**C#C[C@H]1CC[C@@H](SC)CCN1**

| conformer | shape | energy above the lowest (kcal/mol) |
| --- | --- | --- |
| 1 | C5-C6-S7-C8 -72° | 0.00 |
| 2 | C5-C6-S7-C8 56° | 0.16 |
| 3 | C5-C6-S7-C8 -173° | 0.25 |
| 4 | C5-C6-S7-C8 -72° | 0.54 |
| 5 | C5-C6-S7-C8 -162° | 0.58 |

**CN(C)CC(=O)/C=C/CCl**

| conformer | shape | energy above the lowest (kcal/mol) |
| --- | --- | --- |
| 1 | C1-N2-C4-C5 -169°; N2-C4-C5-O6 -141°; C4-C5-C7-C8 -176°; C7-C8-C9-Cl10 -118° | 0.00 |
| 2 | C1-N2-C4-C5 169°; N2-C4-C5-O6 140°; C4-C5-C7-C8 -176°; C7-C8-C9-Cl10 -119° | 0.10 |
| 3 | C1-N2-C4-C5 63°; N2-C4-C5-O6 -123°; C4-C5-C7-C8 -2°; C7-C8-C9-Cl10 -121° | 0.28 |
| 4 | C1-N2-C4-C5 -176°; N2-C4-C5-O6 -130°; C4-C5-C7-C8 1°; C7-C8-C9-Cl10 121° | 0.42 |
| 5 | C1-N2-C4-C5 -65°; N2-C4-C5-O6 0°; C4-C5-C7-C8 180°; C7-C8-C9-Cl10 0° | 1.17 |

**CN(C)CC(=O)/C=C\CCl**

| conformer | shape | energy above the lowest (kcal/mol) |
| --- | --- | --- |
| 1 | C1-N2-C4-C5 68°; N2-C4-C5-O6 -141°; C4-C5-C7-C8 -166°; C7-C8-C9-Cl10 151° | 0.00 |
| 2 | C1-N2-C4-C5 168°; N2-C4-C5-O6 141°; C4-C5-C7-C8 161°; C7-C8-C9-Cl10 -138° | 0.02 |
| 3 | C1-N2-C4-C5 -170°; N2-C4-C5-O6 -141°; C4-C5-C7-C8 164°; C7-C8-C9-Cl10 -155° | 0.19 |
| 4 | C1-N2-C4-C5 -169°; N2-C4-C5-O6 -131°; C4-C5-C7-C8 164°; C7-C8-C9-Cl10 -141° | 0.29 |
| 5 | C1-N2-C4-C5 -66°; N2-C4-C5-O6 2°; C4-C5-C7-C8 -165°; C7-C8-C9-Cl10 154° | 1.53 |